Geometry (computed, gas phase, Å, at the energy minimum)

CC(=O)Cc1nccc([S@](C)=O)n1, C8H10N2O2S

23
C8H10N2O2S
C -0.30 -0.71 3.82
C -0.14 -0.66 2.33
O -0.72 -1.42 1.59
C 0.81 0.41 1.80
C 1.00 0.29 0.33
N 2.06 -0.41 -0.10
C 2.18 -0.56 -1.42
C 1.26 -0.04 -2.32
C 0.21 0.66 -1.75
S -1.03 1.41 -2.82
C -2.37 0.37 -2.22
O -0.71 0.99 -4.20
N 0.07 0.85 -0.45
H -1.08 -1.41 4.09
H 0.64 -1.03 4.27
H -0.53 0.28 4.21
H 0.38 1.38 2.05
H 1.76 0.32 2.32
H 3.04 -1.12 -1.76
H 1.33 -0.16 -3.39
H -3.27 0.70 -2.74
H -2.46 0.51 -1.15
H -2.13 -0.66 -2.47

Rotational constants (GHz): 1.379, 0.414, 0.349

CO[C@]12CCCCC[C@H]1C2, C9H16O

26
C9H16O
C 0.41 -1.41 -2.77
O -0.17 -0.38 -2.00
C 0.49 -0.17 -0.78
C 0.19 -1.20 0.28
C -1.22 -1.06 0.84
C -1.35 0.01 1.94
C -1.06 1.45 1.52
C 0.37 1.69 1.03
C 0.57 1.27 -0.40
C 1.81 0.54 -0.85
H 1.46 -1.22 -2.96
H 0.31 -2.39 -2.29
H -0.13 -1.44 -3.72
H 0.93 -1.12 1.08
H 0.33 -2.19 -0.15
H -1.54 -2.01 1.26
H -1.91 -0.83 0.02
H -2.36 -0.04 2.35
H -0.67 -0.26 2.75
H -1.27 2.09 2.38
H -1.76 1.75 0.74
H 0.61 2.75 1.12
H 1.07 1.16 1.69
H 0.14 1.93 -1.14
H 2.20 0.77 -1.83
H 2.56 0.30 -0.10

Rotational constants (GHz): 2.169, 1.088, 0.858

COCN=[N+]=[N-], C2H5N3O

11
C2H5N3O
C -0.33 -0.04 -1.54
O 0.39 0.69 -0.57
C -0.22 0.69 0.68
N -0.20 -0.63 1.34
N 0.95 -0.99 1.64
N 1.94 -1.42 1.96
H 0.20 0.05 -2.48
H -1.34 0.36 -1.65
H -0.40 -1.10 -1.26
H 0.30 1.43 1.28
H -1.28 0.94 0.60

Rotational constants (GHz): 8.655, 2.240, 2.077